Computed bond lengths and angles (gas phase, atoms numbered as in the SMILES, hydrogens last):

**C=Cc1cc(-c2ccccc2)n[nH]1**

| bond | length (Å) |
| --- | --- |
| C1=C2 | 1.337 |
| C2-C3 | 1.452 |
| C3:C4 | 1.381 |
| C4:C5 | 1.413 |
| C5-C6 | 1.468 |
| C6:C7 | 1.396 |
| C7:C8 | 1.390 |
| C8:C9 | 1.390 |
| C9:C10 | 1.392 |
| C10:C11 | 1.388 |
| C5:N12 | 1.334 |
| N12:N13 | 1.341 |
| N13:C3 | 1.356 |
| C11:C6 | 1.398 |
| C1-H14 | 1.082 |
| C1-H15 | 1.079 |
| C2-H16 | 1.082 |
| C4-H17 | 1.075 |
| C7-H18 | 1.081 |
| C8-H19 | 1.081 |
| C9-H20 | 1.081 |
| C10-H21 | 1.081 |
| C11-H22 | 1.080 |
| N13-H23 | 1.002 |

| angle | value (degrees) |
| --- | --- |
| C1-C2-C3 | 125.7 |
| C2-C3-C4 | 130.0 |
| C2-C3-N13 | 124.5 |
| C4-C3-N13 | 105.5 |
| C3-C4-C5 | 105.5 |
| C4-C5-C6 | 128.8 |
| C4-C5-N12 | 110.7 |
| C6-C5-N12 | 120.5 |
| C5-C6-C7 | 120.8 |
| C5-C6-C11 | 120.3 |
| C7-C6-C11 | 118.9 |
| C6-C7-C8 | 120.6 |
| C7-C8-C9 | 120.2 |
| C8-C9-C10 | 119.5 |

**CCn1cc([C@H](SC)S[C@@H]2CCCNCC2)cc1[C@H](C)C=O**

| bond | length (Å) |
| --- | --- |
| C1-C2 | 1.520 |
| C2-N3 | 1.455 |
| N3:C4 | 1.369 |
| C4:C5 | 1.375 |
| C5-C6 | 1.489 |
| C6-S7 | 1.822 |
| S7-C8 | 1.800 |
| C6-S9 | 1.812 |
| S9-C10 | 1.823 |
| C10-C11 | 1.533 |
| C11-C12 | 1.529 |
| C12-C13 | 1.527 |
| C13-N14 | 1.461 |
| N14-C15 | 1.459 |
| C15-C16 | 1.523 |
| C5:C17 | 1.420 |
| C17:C18 | 1.376 |
| C18-C19 | 1.500 |
| C19-C20 | 1.524 |
| C19-C21 | 1.513 |
| C21=O22 | 1.207 |
| C18:N3 | 1.380 |
| C16-C10 | 1.525 |
| C1-H23 | 1.088 |
| C1-H24 | 1.089 |
| C1-H25 | 1.089 |
| C2-H26 | 1.086 |
| C2-H27 | 1.090 |
| C4-H28 | 1.077 |
| C6-H29 | 1.091 |
| C8-H30 | 1.088 |
| C8-H31 | 1.088 |
| C8-H32 | 1.089 |
| C10-H33 | 1.092 |
| C11-H34 | 1.090 |
| C11-H35 | 1.092 |
| C12-H36 | 1.093 |
| C12-H37 | 1.091 |
| C13-H38 | 1.099 |
| C13-H39 | 1.090 |
| N14-H40 | 1.009 |
| C15-H41 | 1.101 |
| C15-H42 | 1.091 |
| C16-H43 | 1.092 |
| C16-H44 | 1.092 |
| C17-H45 | 1.077 |
| C19-H46 | 1.095 |
| C20-H47 | 1.088 |
| C20-H48 | 1.088 |
| C20-H49 | 1.088 |
| C21-H50 | 1.105 |

| angle | value (degrees) |
| --- | --- |
| C1-C2-N3 | 112.5 |
| C2-N3-C4 | 123.1 |
| C2-N3-C18 | 127.8 |
| C4-N3-C18 | 108.7 |
| N3-C4-C5 | 109.0 |
| C4-C5-C6 | 125.7 |
| C4-C5-C17 | 106.7 |
| C6-C5-C17 | 127.6 |
| C5-C6-S7 | 112.6 |
| C5-C6-S9 | 108.1 |
| S7-C6-S9 | 109.3 |
| C6-S7-C8 | 98.5 |
| C6-S9-C10 | 103.7 |
| S9-C10-C11 | 105.0 |

**CCN[C@H](C(=O)O)c1ccc(C#N)cc1**

| bond | length (Å) |
| --- | --- |
| C1-C2 | 1.515 |
| C2-N3 | 1.461 |
| N3-C4 | 1.447 |
| C4-C5 | 1.527 |
| C5=O6 | 1.203 |
| C5-O7 | 1.344 |
| C4-C8 | 1.514 |
| C8:C9 | 1.392 |
| C9:C10 | 1.387 |
| C10:C11 | 1.395 |
| C11-C12 | 1.435 |
| C12#N13 | 1.158 |
| C11:C14 | 1.396 |
| C14:C15 | 1.387 |
| C15:C8 | 1.395 |
| C1-H16 | 1.088 |
| C1-H17 | 1.090 |
| C1-H18 | 1.088 |
| C2-H19 | 1.097 |
| C2-H20 | 1.092 |
| N3-H21 | 1.014 |
| C4-H22 | 1.090 |
| O7-H23 | 0.966 |
| C9-H24 | 1.081 |
| C10-H25 | 1.080 |
| C14-H26 | 1.080 |
| C15-H27 | 1.082 |

| angle | value (degrees) |
| --- | --- |
| C1-C2-N3 | 110.1 |
| C2-N3-C4 | 113.2 |
| N3-C4-C5 | 113.2 |
| N3-C4-C8 | 110.4 |
| C5-C4-C8 | 108.3 |
| C4-C5-O6 | 124.6 |
| C4-C5-O7 | 112.0 |
| O6-C5-O7 | 123.4 |
| C4-C8-C9 | 120.3 |
| C4-C8-C15 | 120.3 |
| C9-C8-C15 | 119.4 |
| C8-C9-C10 | 120.6 |
| C9-C10-C11 | 119.6 |
| C10-C11-C12 | 119.9 |

**N#COC(=O)c1ccccc1S**

| bond | length (Å) |
| --- | --- |
| N1#C2 | 1.157 |
| C2-O3 | 1.302 |
| O3-C4 | 1.418 |
| C4=O5 | 1.193 |
| C4-C6 | 1.466 |
| C6:C7 | 1.407 |
| C7:C8 | 1.379 |
| C8:C9 | 1.394 |
| C9:C10 | 1.381 |
| C10:C11 | 1.402 |
| C11-S12 | 1.752 |
| C11:C6 | 1.411 |
| C7-H13 | 1.078 |
| C8-H14 | 1.079 |
| C9-H15 | 1.081 |
| C10-H16 | 1.082 |
| S12-H17 | 1.335 |

| angle | value (degrees) |
| --- | --- |
| N1-C2-O3 | 176.2 |
| C2-O3-C4 | 114.8 |
| O3-C4-O5 | 119.2 |
| O3-C4-C6 | 110.7 |
| O5-C4-C6 | 130.1 |
| C4-C6-C7 | 119.1 |
| C4-C6-C11 | 121.5 |
| C7-C6-C11 | 119.4 |
| C6-C7-C8 | 121.3 |
| C7-C8-C9 | 119.2 |
| C8-C9-C10 | 120.3 |
| C9-C10-C11 | 121.5 |
| C10-C11-S12 | 113.8 |
| C10-C11-C6 | 118.2 |